Vibrations, calculated (gas phase, harmonic):

C/C(=C\C(C)(C)C)C(C)C, C10H20

Vibrational wavenumbers, cm⁻¹: 46, 63, 108, 158, 192, 212, 226, 244, 248, 256, 269, 299, 303, 318, 375, 387, 395, 485, 507, 540, 586, 770, 787, 863, 896, 929, 947, 948, 960, 966, 970, 1008, 1048, 1054, 1057, 1107, 1136, 1181, 1216, 1247, 1270, 1298, 1348, 1350, 1388, 1398, 1399, 1402, 1418, 1426, 1435, 1481, 1488, 1491, 1493, 1494, 1497, 1506, 1509, 1512, 1516, 1520, 1526, 1705, 3024, 3028, 3030, 3032, 3033, 3037, 3040, 3094, 3099, 3100, 3102, 3104, 3107, 3108, 3110, 3114, 3116, 3122, 3132, 3163
Zero-point energy: 729 kJ/mol
Entropy at 298.15 K (vibrations below 60 cm^-1 counted as 60): 462.2 J/(mol K)
Rotational constants (GHz): 2.245, 0.678, 0.665

C/C(=C\C(C)(C)C)CF, C8H15F

Vibrational wavenumbers, cm⁻¹: 43, 68, 110, 181, 194, 224, 252, 256, 296, 300, 317, 363, 383, 434, 489, 516, 625, 777, 836, 872, 948, 950, 960, 963, 987, 1031, 1054, 1058, 1064, 1099, 1204, 1248, 1265, 1278, 1301, 1389, 1401, 1403, 1407, 1430, 1438, 1483, 1489, 1492, 1494, 1500, 1511, 1513, 1516, 1526, 1717, 3026, 3031, 3034, 3039, 3044, 3096, 3101, 3103, 3105, 3109, 3113, 3122, 3127, 3131, 3176
Zero-point energy: 562 kJ/mol
Entropy at 298.15 K (vibrations below 60 cm^-1 counted as 60): 429.3 J/(mol K)
Rotational constants (GHz): 2.822, 0.835, 0.781

C/C(=C/C(C)(C)C)Oc1ccccc1, C13H18O

Vibrational wavenumbers, cm⁻¹: 33, 46, 55, 133, 151, 154, 191, 233, 242, 260, 285, 297, 325, 351, 374, 405, 421, 433, 471, 497, 523, 587, 621, 661, 706, 764, 780, 803, 842, 848, 911, 922, 949, 952, 963, 965, 981, 998, 1018, 1043, 1054, 1057, 1060, 1072, 1096, 1169, 1173, 1184, 1248, 1264, 1267, 1296, 1322, 1350, 1361, 1396, 1399, 1418, 1427, 1482, 1484, 1491, 1494, 1495, 1501, 1508, 1512, 1527, 1528, 1639, 1648, 1733, 3024, 3027, 3031, 3041, 3096, 3099, 3102, 3106, 3107, 3130, 3133, 3140, 3158, 3183, 3190, 3199, 3206, 3213
Zero-point energy: 730 kJ/mol
Entropy at 298.15 K (vibrations below 60 cm^-1 counted as 60): 494.4 J/(mol K)
Rotational constants (GHz): 1.334, 0.392, 0.373